# Bond dissociation enthalpies of COc1cc(SC)nc(S)n1, computed (isolated molecules, 298.15 K, from a machine-learned potential, ±2 kJ/mol)

bond	radicals formed	bond dissociation enthalpy (kJ/mol)
C-O	[CH3] (methyl radical) + CSc1cc([O])nc(S)n1	327
C-O	C[O] (methoxy radical) + CSc1c[c]nc(S)n1	444
C-S	COc1c[c]nc(S)n1 + C[S]	360
C-S	COc1cc([S])nc(S)n1 + [CH3] (methyl radical)	320
C-S	COc1cc(SC)n[c]n1 + [SH] (sulfanyl radical)	364
C-H	[CH2]Oc1cc(SC)nc(S)n1 + [H] (hydrogen atom)	415
C-H	COc1[c]c(SC)nc(S)n1 + [H] (hydrogen atom)	490
C-H	[CH2]Sc1cc(OC)nc(S)n1 + [H] (hydrogen atom)	398
S-H	COc1cc(SC)nc([S])n1 + [H] (hydrogen atom)	374